Deprotonation enthalpies, computed (gas phase, 298.15 K, from a machine-learned potential, ±0.5 kcal/mol)

CC(=O)CC(=O)C1CC1

| ion formed | atom | deprotonation enthalpy (kcal/mol) |
| --- | --- | --- |
| CC(=O)[CH-]C(=O)C1CC1 | C | 340.2 |
| [CH2-]C(=O)CC(=O)C1CC1 | C | 358.4 |
| CC(=O)CC(=O)[C-]1CC1 | C | 370.6 |

CC(=O)CC(=O)Cl

| ion formed | atom | deprotonation enthalpy (kcal/mol) |
| --- | --- | --- |
| CC(=O)[CH-]C(=O)Cl | C | 325.4 |
| [CH2-]C(=O)CC(=O)Cl | C | 353.8 |

CC(=O)CC(=O)N(C)C

| ion formed | atom | deprotonation enthalpy (kcal/mol) |
| --- | --- | --- |
| CC(=O)[CH-]C(=O)N(C)C | C | 348.9 |
| [CH2-]C(=O)CC(=O)N(C)C | C | 360.1 |

CC(=O)CC(=O)[N+](=O)[O-]

| ion formed | atom | deprotonation enthalpy (kcal/mol) |
| --- | --- | --- |
| CC(=O)[CH-]C(=O)[N+](=O)[O-] | C | 318.0 |

CC(C)C(=O)CC=O

| ion formed | atom | deprotonation enthalpy (kcal/mol) |
| --- | --- | --- |
| CC(C)C(=O)[CH-]C=O | C | 336.8 |
| C[C-](C)C(=O)CC=O | C | 358.2 |

CCC(=O)CC(N)=O

| ion formed | atom | deprotonation enthalpy (kcal/mol) |
| --- | --- | --- |
| CCC(=O)[CH-]C(N)=O | C | 341.0 |
| C[CH-]C(=O)CC(N)=O | C | 351.8 |
| CCC(=O)CC([NH-])=O | N | 354.3 |

CN(C)C(=O)CC(N)=O

| ion formed | atom | deprotonation enthalpy (kcal/mol) |
| --- | --- | --- |
| CN(C)C(=O)[CH-]C(N)=O | C | 349.5 |
| CN(C)C(=O)CC([NH-])=O | N | 355.2 |

COC(=O)CC(=O)S

| ion formed | atom | deprotonation enthalpy (kcal/mol) |
| --- | --- | --- |
| COC(=O)CC(=O)[S-] | S | 329.0 |
| COC(=O)[CH-]C(=O)S | C | 334.2 |

CP(C)C(=O)CC(=O)O

| ion formed | atom | deprotonation enthalpy (kcal/mol) |
| --- | --- | --- |
| CP(C)C(=O)[CH-]C(=O)O | C | 325.3 |
| CP(C)C(=O)CC(=O)[O-] | O | 334.1 |

CS(=O)C(=O)CC(=O)O

| ion formed | atom | deprotonation enthalpy (kcal/mol) |
| --- | --- | --- |
| CS(=O)C(=O)[CH-]C(=O)O | C | 318.6 |
| CS(=O)C(=O)CC(=O)[O-] | O | 329.9 |
| [CH2-]S(=O)C(=O)CC(=O)O | C | 349.6 |

CS(=O)C(=O)CC=O

| ion formed | atom | deprotonation enthalpy (kcal/mol) |
| --- | --- | --- |
| CS(=O)C(=O)[CH-]C=O | C | 322.5 |
| [CH2-]S(=O)C(=O)CC=O | C | 358.4 |

CSC(=O)CC(N)=O

| ion formed | atom | deprotonation enthalpy (kcal/mol) |
| --- | --- | --- |
| CSC(=O)[CH-]C(N)=O | C | 338.5 |
| CSC(=O)CC([NH-])=O | N | 354.5 |